Electron affinities of radicals (computed, isolated molecules, 298.15 K, machine-learned potential, ±3 kJ/mol):

{"radical": "CC(C)(C)c1cccc(NC(=O)[CH]N)c1", "anion": "CC(C)(C)c1cccc(NC(=O)[CH-]N)c1", "electron_affinity_kj_per_mol": 122.0}
{"radical": "CC(C)(C)c1cccc(NC(=O)[CH]C2CC2)c1", "anion": "CC(C)(C)c1cccc(NC(=O)[CH-]C2CC2)c1", "electron_affinity_kj_per_mol": 165.5}
{"radical": "CC(C)(C)CC(=O)Nc1cccc([NH])c1", "anion": "CC(C)(C)CC(=O)Nc1cccc([NH-])c1", "electron_affinity_kj_per_mol": 176.2}
{"radical": "CC(C)(C)[CH]C(=O)Nc1cccc(N)c1", "anion": "CC(C)(C)[CH-]C(=O)Nc1cccc(N)c1", "electron_affinity_kj_per_mol": 180.3}
{"radical": "CC(C)(C)c1cccc(NC(=O)[CH]CN)c1", "anion": "CC(C)(C)c1cccc(NC(=O)[CH-]CN)c1", "electron_affinity_kj_per_mol": 187.5}
{"radical": "CC(C)[CH]C(=O)Nc1cccc(Br)c1", "anion": "CC(C)[CH-]C(=O)Nc1cccc(Br)c1", "electron_affinity_kj_per_mol": 195.5}
{"radical": "CC(C)[CH]C(=O)Nc1cccc(C#N)c1", "anion": "CC(C)[CH-]C(=O)Nc1cccc(C#N)c1", "electron_affinity_kj_per_mol": 213.1}
{"radical": "CC(C)(C)[CH]C(=O)Nc1cccc(S(C)(=O)=O)c1", "anion": "CC(C)(C)[CH-]C(=O)Nc1cccc(S(C)(=O)=O)c1", "electron_affinity_kj_per_mol": 217.0}
{"radical": "CC(C)(C)[CH]C(=O)Nc1cccc([N+](=O)[O-])c1", "anion": "CC(C)(C)[CH-]C(=O)Nc1cccc([N+](=O)[O-])c1", "electron_affinity_kj_per_mol": 220.6}
{"radical": "[CH2]S(=O)(=O)c1cccc(NC(=O)CC(C)(C)C)c1", "anion": "[CH2-]S(=O)(=O)c1cccc(NC(=O)CC(C)(C)C)c1", "electron_affinity_kj_per_mol": 240.0}
{"radical": "CC(C)(C)c1cccc([N]C(=O)CC2CC2)c1", "anion": "CC(C)(C)c1cccc([N-]C(=O)CC2CC2)c1", "electron_affinity_kj_per_mol": 258.8}
{"radical": "CC(C)(C)CC(=O)[N]c1cccc(N)c1", "anion": "CC(C)(C)CC(=O)[N-]c1cccc(N)c1", "electron_affinity_kj_per_mol": 259.8}
{"radical": "CC(C)(C)c1cccc(NC(=O)[CH]C(F)(F)F)c1", "anion": "CC(C)(C)c1cccc(NC(=O)[CH-]C(F)(F)F)c1", "electron_affinity_kj_per_mol": 267.5}
{"radical": "CC(C)(C)c1cccc([N]C(=O)CCN)c1", "anion": "CC(C)(C)c1cccc([N-]C(=O)CCN)c1", "electron_affinity_kj_per_mol": 271.4}
{"radical": "CC(C)(C)c1cccc([N]C(=O)CN)c1", "anion": "CC(C)(C)c1cccc([N-]C(=O)CN)c1", "electron_affinity_kj_per_mol": 272.9}
{"radical": "[CH2]S(=O)(=O)CC(=O)Nc1cccc(C(C)(C)C)c1", "anion": "[CH2-]S(=O)(=O)CC(=O)Nc1cccc(C(C)(C)C)c1", "electron_affinity_kj_per_mol": 274.1}
{"radical": "CC(C)(C)c1cccc(NC(=O)[CH]C#N)c1", "anion": "CC(C)(C)c1cccc(NC(=O)[CH-]C#N)c1", "electron_affinity_kj_per_mol": 284.7}
{"radical": "CC(C)CC(=O)[N]c1cccc(Br)c1", "anion": "CC(C)CC(=O)[N-]c1cccc(Br)c1", "electron_affinity_kj_per_mol": 290.4}
{"radical": "CC(C)(C)c1cccc([N]C(=O)CC(F)(F)F)c1", "anion": "CC(C)(C)c1cccc([N-]C(=O)CC(F)(F)F)c1", "electron_affinity_kj_per_mol": 294.9}
{"radical": "CC(C)(C)c1cccc([N]C(=O)CC=O)c1", "anion": "CC(C)(C)c1cccc([N-]C(=O)CC=O)c1", "electron_affinity_kj_per_mol": 294.9}
{"radical": "CC(C)(C)c1cccc([N]C(=O)CS(C)(=O)=O)c1", "anion": "CC(C)(C)c1cccc([N-]C(=O)CS(C)(=O)=O)c1", "electron_affinity_kj_per_mol": 305.9}
{"radical": "CC(C)(C)c1cccc([N]C(=O)CC#N)c1", "anion": "CC(C)(C)c1cccc([N-]C(=O)CC#N)c1", "electron_affinity_kj_per_mol": 307.1}
{"radical": "CC(C)(C)c1cccc(NC(=O)[CH]C=O)c1", "anion": "CC(C)(C)c1cccc(NC(=O)[CH-]C=O)c1", "electron_affinity_kj_per_mol": 308.1}
{"radical": "CC(C)(C)CC(=O)[N]c1cccc(S(C)(=O)=O)c1", "anion": "CC(C)(C)CC(=O)[N-]c1cccc(S(C)(=O)=O)c1", "electron_affinity_kj_per_mol": 312.6}
{"radical": "CC(C)CC(=O)[N]c1cccc(C#N)c1", "anion": "CC(C)CC(=O)[N-]c1cccc(C#N)c1", "electron_affinity_kj_per_mol": 314.3}
{"radical": "CC(C)(C)c1cccc(NC(=O)[CH]S(C)(=O)=O)c1", "anion": "CC(C)(C)c1cccc(NC(=O)[CH-]S(C)(=O)=O)c1", "electron_affinity_kj_per_mol": 317.2}
{"radical": "CC(C)(C)CC(=O)[N]c1cccc([N+](=O)[O-])c1", "anion": "CC(C)(C)CC(=O)[N-]c1cccc([N+](=O)[O-])c1", "electron_affinity_kj_per_mol": 319.6}